# Conformers of C=C[C@@H](OC(=O)CC(C)C)[N+](=O)[O-], calculated (gas phase, atoms numbered as in the SMILES, hydrogens last, machine-learned potential, ±0.004 eV)

conformer  shape                                                                                    energy above the lowest (eV)
1          C1-C2-C3-O4 2°; C2-C3-O4-C5 -168°; C3-O4-C5-O6 5°; O4-C5-C7-C8 -166°; C5-C7-C8-C9 68°    0.000
2          C1-C2-C3-O4 2°; C2-C3-O4-C5 -169°; C3-O4-C5-O6 3°; O4-C5-C7-C8 158°; C5-C7-C8-C9 169°    0.001
3          C1-C2-C3-O4 133°; C2-C3-O4-C5 -170°; C3-O4-C5-O6 3°; O4-C5-C7-C8 74°; C5-C7-C8-C9 62°    0.007
4          C1-C2-C3-O4 134°; C2-C3-O4-C5 -171°; C3-O4-C5-O6 2°; O4-C5-C7-C8 150°; C5-C7-C8-C9 -67°  0.014
5          C1-C2-C3-O4 0°; C2-C3-O4-C5 -169°; C3-O4-C5-O6 1°; O4-C5-C7-C8 84°; C5-C7-C8-C9 55°      0.023